Reaction enthalpies from bond strengths, calculated (isolated molecules, 298.15 K, bond dissociation enthalpies in kJ/mol, machine-learned potential, ±2 kJ/mol):

CC(=O)OC1CCCC(C=O)C1 + hydrogen, [H][H] → acetoxycyclohexane, CC(=O)OC1CCCCC1 + formaldehyde, C=O
Broken: C-C in CC(=O)OC1CCCC(C=O)C1 345.7, H-H in hydrogen, [H][H] 435.4
Formed: C-H in acetoxycyclohexane, CC(=O)OC1CCCCC1 414.7, C-H in formaldehyde, C=O 368.5
ΔH = 781.1 - 783.2 = -2.1 kJ/mol

CC(C)C1=CCC1 + chlorine, ClCl → ClC1=CCC1 + CC(C)Cl
Broken: C-C in CC(C)C1=CCC1 426.4, Cl-Cl in chlorine, ClCl 242.0
Formed: C-Cl in ClC1=CCC1 413.3, C-Cl in CC(C)Cl 356.8
ΔH = 668.4 - 770.1 = -101.7 kJ/mol

CC(=O)c1ccc(N(C)C)nn1 + hydrogen fluoride, F → fluoromethane, CF + CN(C)c1ccc(C=O)nn1
Broken: C-C in CC(=O)c1ccc(N(C)C)nn1 370.7, F-H in hydrogen fluoride, F 570.3
Formed: C-F in fluoromethane, CF 461.5, C-H in CN(C)c1ccc(C=O)nn1 391.0
ΔH = 941.0 - 852.5 = 88.5 kJ/mol